Calculated bonds broken and formed (isolated molecules, 298.15 K, bond dissociation enthalpies in kJ/mol, ±2 kJ/mol)

C#CCC(=O)OCC=O + methane (C) -> (2-oxopropyl)acetylene (C#CCC(C)=O) + O=CCO
Broken: C-O in C#CCC(=O)OCC=O 417, C-H in methane (C) 438
Formed: C-C in (2-oxopropyl)acetylene (C#CCC(C)=O) 359, O-H in O=CCO 454
ΔH = 855 - 813 = 42 kJ/mol